## Isomers, calculated (gas phase, 298.15 K)

### C14H14O (±3 kJ/mol)

| isomer | enthalpy above the lowest of these (kJ/mol) |
| --- | --- |
| C#CCCC(=O)/C=C/Cc1ccccc1 | 226.2 |
| C#CC/C=C/[C@@H](OC=C)c1ccccc1 | 330.5 |
| OCCc1cccc(-c2ccccc2)c1 | 0.0 |
| C(=C/C=C/[C@@H]1CO1)/C=C/c1ccccc1 | 250.8 |
| C#CC/C(=C\Oc1ccccc1)C1CC1 | 349.6 |
| C#C[C@@H]1C[C@@H]1/C=C/c1ccc(OC)cc1 | 341.3 |

### C14H13F3N4O2 (±1.4 kJ/mol)

| isomer | enthalpy above the lowest of these (kJ/mol) |
| --- | --- |
| OCC/C(=N\c1ccccc1OC(F)(F)F)n1nc2c(n1)CC2 | 8.7 |
| OCC/C(=N/c1ccccc1OC(F)(F)F)n1nc2c(n1)CC2 | 0.0 |

### C9H14O2 (±0.9 kJ/mol)

| isomer | enthalpy above the lowest of these (kJ/mol) |
| --- | --- |
| CC(=O)CC/C(O)=C/C1CC1 | 0.0 |
| CC(=O)CC/C(O)=C\C1CC1 | 8.8 |

### C10H17NO4S (±1.1 kJ/mol)

| isomer | enthalpy above the lowest of these (kJ/mol) |
| --- | --- |
| NS(=O)(=O)[C@@]12C[C@@]13CCC[C@]3(CCO)CO2 | 46.1 |
| NS(=O)(=O)[C@@]12C[C@@]13CCC[C@@]3(CCO)CO2 | 0.0 |

### C11H14FN3O (±1.1 kJ/mol)

| isomer | enthalpy above the lowest of these (kJ/mol) |
| --- | --- |
| F[C@@H]1CCCC[C@@H](C#Cc2conn2)NC1 | 1.6 |
| F[C@@H]1CCCC[C@H](C#Cc2conn2)NC1 | 0.0 |

### C7H13FS2 (±0.8 kJ/mol)

| isomer | enthalpy above the lowest of these (kJ/mol) |
| --- | --- |
| CS[C@@H]1CC[C@@H](F)[C@H](S)C1 | 0.0 |
| CS[C@@H]1CC[C@H](F)[C@H](S)C1 | 0.4 |
| CS[C@@H]1CC[C@@H](F)[C@@H](S)C1 | 0.3 |
| CS[C@@H]1CC[C@H](F)[C@@H](S)C1 | 4.3 |

### C6H9F2N (±0.8 kJ/mol)

| isomer | enthalpy above the lowest of these (kJ/mol) |
| --- | --- |
| N/C=C(/C(F)F)C1CC1 | 0.0 |
| N/C=C(\C(F)F)C1CC1 | 9.8 |

### C11H11NO3 (±1 kJ/mol)

| isomer | enthalpy above the lowest of these (kJ/mol) |
| --- | --- |
| C=COC/C=C\c1ccc([N+](=O)[O-])cc1 | 7.6 |
| C=COC/C=C/c1ccc([N+](=O)[O-])cc1 | 0.0 |